Computed electron affinities of radicals (isolated molecules, 298.15 K, ±2 kJ/mol)

{"radical": "CN(C)C[N]C(=O)CBr", "anion": "CN(C)C[N-]C(=O)CBr", "electron_affinity_kj_per_mol": 300.7}
{"radical": "CN(C)CNC(=O)[CH]Br", "anion": "CN(C)CNC(=O)[CH-]Br", "electron_affinity_kj_per_mol": 184.6}
{"radical": "CN(C)C[N]C(=O)CC(=O)OO", "anion": "CN(C)C[N-]C(=O)CC(=O)OO", "electron_affinity_kj_per_mol": 319.3}
{"radical": "CN(C)CNC(=O)[CH]C(=O)OO", "anion": "CN(C)CNC(=O)[CH-]C(=O)OO", "electron_affinity_kj_per_mol": 311.1}
{"radical": "CN(C)CNC(=O)CC(=O)O[O]", "anion": "CN(C)CNC(=O)CC(=O)O[O-]", "electron_affinity_kj_per_mol": 264.0}
{"radical": "CN(C)C[N]C(=O)CC(C)(C)C", "anion": "CN(C)C[N-]C(=O)CC(C)(C)C", "electron_affinity_kj_per_mol": 275.9}
{"radical": "CN(C)CNC(=O)[CH]C(C)(C)C", "anion": "CN(C)CNC(=O)[CH-]C(C)(C)C", "electron_affinity_kj_per_mol": 151.4}
{"radical": "CN(C)C[N]C(=O)CC(F)(F)F", "anion": "CN(C)C[N-]C(=O)CC(F)(F)F", "electron_affinity_kj_per_mol": 308.5}
{"radical": "CN(C)CNC(=O)[CH]C(F)(F)F", "anion": "CN(C)CNC(=O)[CH-]C(F)(F)F", "electron_affinity_kj_per_mol": 251.8}
{"radical": "CN(C)C[N]C(=O)CC=O", "anion": "CN(C)C[N-]C(=O)CC=O", "electron_affinity_kj_per_mol": 312.1}
{"radical": "CN(C)CNC(=O)[CH]C=O", "anion": "CN(C)CNC(=O)[CH-]C=O", "electron_affinity_kj_per_mol": 287.3}
{"radical": "CN(C)C[N]C(=O)CCN", "anion": "CN(C)C[N-]C(=O)CCN", "electron_affinity_kj_per_mol": 283.6}
{"radical": "CN(C)CNC(=O)[CH]CN", "anion": "CN(C)CNC(=O)[CH-]CN", "electron_affinity_kj_per_mol": 161.4}
{"radical": "CN(C)C[N]C(=O)CCO", "anion": "CN(C)C[N-]C(=O)CCO", "electron_affinity_kj_per_mol": 302.6}
{"radical": "CN(C)CNC(=O)[CH]CO", "anion": "CN(C)CNC(=O)[CH-]CO", "electron_affinity_kj_per_mol": 181.3}
{"radical": "CN(C)C[N]C(=O)CCc1ccccc1", "anion": "CN(C)C[N-]C(=O)CCc1ccccc1", "electron_affinity_kj_per_mol": 277.2}
{"radical": "CN(C)CNC(=O)[CH]Cc1ccccc1", "anion": "CN(C)CNC(=O)[CH-]Cc1ccccc1", "electron_affinity_kj_per_mol": 163.3}
{"radical": "CN(C)C[N]C(=O)CCl", "anion": "CN(C)C[N-]C(=O)CCl", "electron_affinity_kj_per_mol": 298.9}
{"radical": "CN(C)CNC(=O)[CH]Cl", "anion": "CN(C)CNC(=O)[CH-]Cl", "electron_affinity_kj_per_mol": 178.7}
{"radical": "CN(C)C[N]C(=O)CF", "anion": "CN(C)C[N-]C(=O)CF", "electron_affinity_kj_per_mol": 293.8}
{"radical": "CN(C)CNC(=O)[CH]F", "anion": "CN(C)CNC(=O)[CH-]F", "electron_affinity_kj_per_mol": 145.9}
{"radical": "CN(C)C[N]C(=O)CP(C)(C)=O", "anion": "CN(C)C[N-]C(=O)CP(C)(C)=O", "electron_affinity_kj_per_mol": 313.2}
{"radical": "CN(C)CNC(=O)[CH]P(C)(C)=O", "anion": "CN(C)CNC(=O)[CH-]P(C)(C)=O", "electron_affinity_kj_per_mol": 243.1}
{"radical": "CN(C)C[N]C(=O)CS(C)(=O)=O", "anion": "CN(C)C[N-]C(=O)CS(C)(=O)=O", "electron_affinity_kj_per_mol": 328.0}
{"radical": "CN(C)CNC(=O)[CH]S(C)(=O)=O", "anion": "CN(C)CNC(=O)[CH-]S(C)(=O)=O", "electron_affinity_kj_per_mol": 302.9}
{"radical": "[CH2]S(=O)(=O)CC(=O)NCN(C)C", "anion": "[CH2-]S(=O)(=O)CC(=O)NCN(C)C", "electron_affinity_kj_per_mol": 257.5}